# Conformers, computed (gas phase, atoms numbered as in the SMILES, hydrogens last, from a machine-learned potential, ±0.1 kcal/mol)

## C1COCN(CCCc2nnn[nH]2)C1

{"conformer": "1", "shape": "C4-N5-C6-C7 166°; N5-C6-C7-C8 -71°; C6-C7-C8-C9 83°; C7-C8-C9-N10 128°; C6 on N5 equatorial; hydrogen bond N13-H···N5 1.94 Å", "energy_above_the_lowest_kcal_per_mol": 0.00}
{"conformer": "2", "shape": "C4-N5-C6-C7 -171°; N5-C6-C7-C8 46°; C6-C7-C8-C9 49°; C7-C8-C9-N10 96°; C6 on N5 equatorial", "energy_above_the_lowest_kcal_per_mol": 0.42}
{"conformer": "3", "shape": "C4-N5-C6-C7 -167°; N5-C6-C7-C8 58°; C6-C7-C8-C9 178°; C7-C8-C9-N10 -27°; C6 on N5 equatorial", "energy_above_the_lowest_kcal_per_mol": 4.84}
{"conformer": "4", "shape": "C4-N5-C6-C7 -70°; N5-C6-C7-C8 -53°; C6-C7-C8-C9 -178°; C7-C8-C9-N10 42°; C6 on N5 equatorial", "energy_above_the_lowest_kcal_per_mol": 4.93}

## C=C(C)[C@@H](O)[C@@H](O)CCCO

{"conformer": "1", "shape": "C1-C2-C4-O5 125°; C2-C4-O5-H18 90°; C2-C4-C6-O7 -74°; C4-C6-O7-H20 -156°; C4-C6-C8-C9 -174°; hydrogen bond O5-H···O7 2.10 Å; hydrogen bond O7-H···O11 1.99 Å", "energy_above_the_lowest_kcal_per_mol": 0.00}
{"conformer": "2", "shape": "C1-C2-C4-O5 109°; C2-C4-O5-H18 -53°; C2-C4-C6-O7 56°; C4-C6-O7-H20 -163°; C4-C6-C8-C9 -170°; hydrogen bond O7-H···O11 2.01 Å", "energy_above_the_lowest_kcal_per_mol": 0.98}
{"conformer": "3", "shape": "C1-C2-C4-O5 -26°; C2-C4-O5-H18 -44°; C2-C4-C6-O7 62°; C4-C6-O7-H20 -171°; C4-C6-C8-C9 -49°; hydrogen bond O11-H···O7 1.88 Å", "energy_above_the_lowest_kcal_per_mol": 1.85}
{"conformer": "4", "shape": "C1-C2-C4-O5 163°; C2-C4-O5-H18 167°; C2-C4-C6-O7 -179°; C4-C6-O7-H20 -73°; C4-C6-C8-C9 163°; hydrogen bond O5-H···O7 2.24 Å; hydrogen bond O11-H···O7 2.07 Å", "energy_above_the_lowest_kcal_per_mol": 2.05}

## FC(F)c1nccnn1

{"conformer": "1", "shape": "F1-C2-C4-N5 58°", "energy_above_the_lowest_kcal_per_mol": 0.00}
{"conformer": "2", "shape": "F1-C2-C4-N5 120°", "energy_above_the_lowest_kcal_per_mol": 1.15}

12
FC(F)c1nccnn1 conformer 1, 0.00 kcal/mol
F 0.8633 2.1049 1.5810
C -0.3400 1.6314 1.1855
F -0.9910 1.1991 2.2894
C -0.1449 0.4820 0.2304
N 0.5531 -0.5722 0.6704
C 0.6795 -1.5397 -0.2169
C 0.1133 -1.4194 -1.4898
N -0.5643 -0.3423 -1.8554
N -0.6973 0.6427 -0.9627
H -0.9087 2.4351 0.7251
H 1.2331 -2.4224 0.0746
H 0.2038 -2.1993 -2.2317

12
FC(F)c1nccnn1 conformer 2, 1.15 kcal/mol
F -0.5097 2.7124 -0.6544
C -1.2111 1.6202 -0.2794
F -2.1474 1.3887 -1.2249
C -0.2896 0.4302 -0.1632
N -0.2254 -0.1499 1.0375
C 0.5917 -1.1910 1.0942
C 1.2959 -1.5980 -0.0352
N 1.1808 -0.9663 -1.1996
N 0.3636 0.0792 -1.2658
H -1.7045 1.8225 0.6685
H 0.6881 -1.7047 2.0410
H 1.9676 -2.4433 -0.0189

## C=C/C=C(/OC(F)(F)F)C(=O)c1ccc(N)cc1

{"conformer": "1", "shape": "C1-C2-C3-C4 179°; C3-C4-O5-C6 -103°; C4-O5-C6-F7 67°; C3-C4-C10-O11 37°; C4-C10-C12-C13 20°", "energy_above_the_lowest_kcal_per_mol": 0.00}
{"conformer": "2", "shape": "C1-C2-C3-C4 -180°; C3-C4-O5-C6 -13°; C4-O5-C6-F7 66°; C3-C4-C10-O11 -46°; C4-C10-C12-C13 -20°", "energy_above_the_lowest_kcal_per_mol": 1.21}
{"conformer": "3", "shape": "C1-C2-C3-C4 179°; C3-C4-O5-C6 111°; C4-O5-C6-F7 176°; C3-C4-C10-O11 124°; C4-C10-C12-C13 -17°", "energy_above_the_lowest_kcal_per_mol": 1.32}
{"conformer": "4", "shape": "C1-C2-C3-C4 179°; C3-C4-O5-C6 -2°; C4-O5-C6-F7 63°; C3-C4-C10-O11 120°; C4-C10-C12-C13 170°", "energy_above_the_lowest_kcal_per_mol": 2.28}